Conformers, computed (gas phase, atoms numbered as in the SMILES, hydrogens last, ±0.4 kJ/mol):

**NC[C@H]1[C@@H]2O[C@H](O)C[C@H]2[C@H]1Sc1cc(CCO)c(C=O)cn1**

conformer,shape,ΔE (kJ/mol)
1,H23-N1-C2-C3 -179°; N1-C2-C3-C4 76°; O5-C6-O7-H30 50°; C9-C10-S11-C12 -74°; C10-S11-C12-C13 1°,0.0
2,H23-N1-C2-C3 -177°; N1-C2-C3-C4 76°; O5-C6-O7-H30 49°; C9-C10-S11-C12 -77°; C10-S11-C12-C13 178°,1.3
3,H23-N1-C2-C3 -70°; N1-C2-C3-C4 -170°; O5-C6-O7-H30 -51°; C9-C10-S11-C12 -72°; C10-S11-C12-C13 175°,4.3
4,H23-N1-C2-C3 180°; N1-C2-C3-C4 -167°; O5-C6-O7-H30 51°; C9-C10-S11-C12 -159°; C10-S11-C12-C13 -168°,5.2
5,H23-N1-C2-C3 171°; N1-C2-C3-C4 -35°; O5-C6-O7-H30 50°; C9-C10-S11-C12 179°; C10-S11-C12-C13 4°,6.0

**COc1ccc(C(C)=O)nc1**

conformer,shape,ΔE (kJ/mol)
1,C1-O2-C3-C4 -1°; C5-C6-C7-C8 179°,0.0
2,C1-O2-C3-C4 179°; C5-C6-C7-C8 180°,0.5
3,C1-O2-C3-C4 -1°; C5-C6-C7-C8 1°,24.0
4,C1-O2-C3-C4 180°; C5-C6-C7-C8 -1°,24.4

**CC[C@H]1CC[C@@H](/N=N/c2ncc(C(C)=O)cc2S)N1C**

conformer,shape,ΔE (kJ/mol)
1,C1-C2-C3-C4 64°; C5-C6-N7-N8 -136°; N7-N8-C9-N10 -39°; C11-C12-C13-C14 1°; C16-C17-S18-H37 -171°,0.0
2,C1-C2-C3-C4 63°; C5-C6-N7-N8 -108°; N7-N8-C9-N10 -38°; C11-C12-C13-C14 1°; C16-C17-S18-H37 -172°,1.8
3,C1-C2-C3-C4 64°; C5-C6-N7-N8 -138°; N7-N8-C9-N10 -39°; C11-C12-C13-C14 2°; C16-C17-S18-H37 2°,2.0
4,C1-C2-C3-C4 64°; C5-C6-N7-N8 -134°; N7-N8-C9-N10 -40°; C11-C12-C13-C14 178°; C16-C17-S18-H37 -169°,3.1
5,C1-C2-C3-C4 -67°; C5-C6-N7-N8 -110°; N7-N8-C9-N10 41°; C11-C12-C13-C14 0°; C16-C17-S18-H37 172°,4.1

**CC(=O)N/C=C/C=C/C(C)C**

conformer,shape,ΔE (kJ/mol)
1,C1-C2-N4-C5 178°; C2-N4-C5-C6 -179°; C5-C6-C7-C8 180°; C7-C8-C9-C10 -119°,0.0
2,C1-C2-N4-C5 -179°; C2-N4-C5-C6 179°; C5-C6-C7-C8 179°; C7-C8-C9-C10 121°,1.3
3,C1-C2-N4-C5 0°; C2-N4-C5-C6 -179°; C5-C6-C7-C8 -180°; C7-C8-C9-C10 2°,6.7
4,C1-C2-N4-C5 -177°; C2-N4-C5-C6 -2°; C5-C6-C7-C8 179°; C7-C8-C9-C10 -119°,8.4
5,C1-C2-N4-C5 177°; C2-N4-C5-C6 2°; C5-C6-C7-C8 -178°; C7-C8-C9-C10 4°,9.7

**CC(=O)N/C=C/C=C\C(C)C**

conformer,shape,ΔE (kJ/mol)
1,C1-C2-N4-C5 178°; C2-N4-C5-C6 -180°; C5-C6-C7-C8 -180°; C7-C8-C9-C10 119°,0.0
2,C1-C2-N4-C5 0°; C2-N4-C5-C6 180°; C5-C6-C7-C8 -180°; C7-C8-C9-C10 -119°,5.1
3,C1-C2-N4-C5 177°; C2-N4-C5-C6 1°; C5-C6-C7-C8 -180°; C7-C8-C9-C10 118°,6.9
4,C1-C2-N4-C5 -180°; C2-N4-C5-C6 180°; C5-C6-C7-C8 -180°; C7-C8-C9-C10 -64°,12.2

**C=C[C@H]1C[C@H]2C[C@H](NC(C)=O)[C@H]([Si](C)(C)C)CC[C@@H]21**

conformer,shape,ΔE (kJ/mol)
1,C1-C2-C3-C4 130°; C6-C7-N8-C9 87°; C7-N8-C9-C10 -179°; C7-C12-Si13-C14 -82°,0.0
2,C1-C2-C3-C4 9°; C6-C7-N8-C9 121°; C7-N8-C9-C10 -176°; C7-C12-Si13-C14 48°,0.6
3,C1-C2-C3-C4 -114°; C6-C7-N8-C9 101°; C7-N8-C9-C10 179°; C7-C12-Si13-C14 -56°,5.4
4,C1-C2-C3-C4 -113°; C6-C7-N8-C9 109°; C7-N8-C9-C10 177°; C7-C12-Si13-C14 -61°,5.4